## Conformers of CSc1ccc(O)c(C(=O)O)c1, calculated (isolated molecules, atoms numbered as in the SMILES, hydrogens last, ±0.1 kcal/mol)

conformer	shape	energy above the lowest (kcal/mol)
1	C1-S2-C3-C4 -78°; C5-C6-O7-H18 -180°; C6-C8-C9-O10 0°; C8-C9-O11-H19 180°; hydrogen bond O7-H···O10 1.75 Å	0.00
2	C1-S2-C3-C4 80°; C5-C6-O7-H18 179°; C6-C8-C9-O10 -179°; C8-C9-O11-H19 180°	3.98
3	C1-S2-C3-C4 128°; C5-C6-O7-H18 -180°; C6-C8-C9-O10 -180°; C8-C9-O11-H19 -180°	4.08
4	C1-S2-C3-C4 -76°; C5-C6-O7-H18 179°; C6-C8-C9-O10 4°; C8-C9-O11-H19 3°; hydrogen bond O7-H···O10 1.70 Å	5.31